Isomers, calculated (isolated molecules, 298.15 K):

**C12H19ClN8O3 (±0.015 eV)**

isomer: ΔH relative to the lowest isomer listed (eV)
- CN[C@](C)(NN)O[C@]1(Cl)[C@@H](/N=N\c2ccncc2)NO[C@@H]1C(N)=O: 0.229
- CN[C@](C)(NN)O[C@]1(Cl)[C@H](/N=N\c2ccncc2)NO[C@@H]1C(N)=O: 0.083
- CN[C@](C)(NN)O[C@@]1(Cl)[C@H](C(N)=O)ON[C@H]1/N=N\c1ccncc1: 0.000

**C7H15F3O2Si (±0.01 eV)**

- C[Si](C)(C)[C@H](O)[C@@H](O)CC(F)(F)F: 0.015
- C[Si](C)(C)[C@H](O)[C@H](O)CC(F)(F)F: 0.000

**C8H8BNO2 (±0.02 eV)**

- OB(O)[C@H]1C=C1c1ccncc1: 2.856
- OB(O)C=C=Cc1ccncc1: 1.862
- N#CCc1cccc(B(O)O)c1: 0.489
- OB(O)c1c[nH]c2ccccc12: 0.000